Bond strengths (calculated, isolated molecules, 298.15 K, some bonds left out, ±2 kJ/mol)

N#CC1CC(Br)CN1

bond: radicals formed; bond dissociation enthalpy (kJ/mol)
C-Br: N#CC1C[CH]CN1 + bromine atom, [Br]; 281.6
C-H: N#C[C]1CC(Br)CN1 + hydrogen atom, [H]; 339.5
C-H: N#CC1CC(Br)[CH]N1 + hydrogen atom, [H]; 355.3
N-H: N#CC1CC(Br)C[N]1 + hydrogen atom, [H]; 393.3
C-H: N#CC1[CH]C(Br)CN1 + hydrogen atom, [H]; 402.5
C-H: N#CC1C[C](Br)CN1 + hydrogen atom, [H]; 403.1
C-C: [C]#N + BrC1C[CH]NC1; 461.4

N#CC1CC(COB(O)OCCO)CC1OC(=O)c1ccccn1

C-C: [CH2]OB(O)OCC1CC(C#N)C(OC(=O)c2ccccn2)C1 + [CH2]O; 365.9
C-O: N#CC1[CH]CC(COB(O)OCCO)C1 + [O]C(=O)c1ccccn1; 377.6
C-H: N#C[C]1CC(COB(O)OCCO)CC1OC(=O)c1ccccn1 + hydrogen atom, [H]; 381.4
C-H: N#CC1CC(COB(O)OC[CH]O)CC1OC(=O)c1ccccn1 + hydrogen atom, [H]; 394.3
C-O: [CH2]COB(O)OCC1CC(C#N)C(OC(=O)c2ccccn2)C1 + hydroxyl radical, [OH]; 406.3
C-O: [CH2]C1CC(C#N)C(OC(=O)c2ccccn2)C1 + [O]B(O)OCCO; 411.8
C-H: N#CC1CC([CH]OB(O)OCCO)CC1OC(=O)c1ccccn1 + hydrogen atom, [H]; 412.3
C-H: N#CC1C[C](COB(O)OCCO)CC1OC(=O)c1ccccn1 + hydrogen atom, [H]; 416.3
C-H: N#CC1CC(COB(O)O[CH]CO)CC1OC(=O)c1ccccn1 + hydrogen atom, [H]; 417.0
C-O: N#CC1CC(COB([O])O)CC1OC(=O)c1ccccn1 + [CH2]CO; 418.1
C-H: N#CC1[CH]C(COB(O)OCCO)CC1OC(=O)c1ccccn1 + hydrogen atom, [H]; 419.3
C-H: N#CC1CC(COB(O)OCCO)[CH]C1OC(=O)c1ccccn1 + hydrogen atom, [H]; 424.7
C-O: N#CC1CC(COB(O)OCCO)CC1[O] + O=[C]c1ccccn1; 425.8
C-C: N#CC1CC(COB(O)OCCO)CC1O[C]=O + [c]1ccccn1; 428.9
C-H: N#CC1CC(COB(O)OCCO)C[C]1OC(=O)c1ccccn1 + hydrogen atom, [H]; 431.1
O-H: N#CC1CC(COB(O)OCC[O])CC1OC(=O)c1ccccn1 + hydrogen atom, [H]; 451.0
C-H: N#CC1CC(COB(O)OCCO)CC1OC(=O)c1ccc[c]n1 + hydrogen atom, [H]; 455.2
C-H: N#CC1CC(COB(O)OCCO)CC1OC(=O)c1c[c]ccn1 + hydrogen atom, [H]; 475.7
C-H: N#CC1CC(COB(O)OCCO)CC1OC(=O)c1cc[c]cn1 + hydrogen atom, [H]; 480.4
C-H: N#CC1CC(COB(O)OCCO)CC1OC(=O)c1[c]cccn1 + hydrogen atom, [H]; 484.7
O-H: N#CC1CC(COB([O])OCCO)CC1OC(=O)c1ccccn1 + hydrogen atom, [H]; 498.9
C-C: [C]#N + O=C(OC1[CH]CC(COB(O)OCCO)C1)c1ccccn1; 499.3
B-O: N#CC1CC(CO[B]O)CC1OC(=O)c1ccccn1 + [O]CCO; 578.4
B-O: N#CC1CC(C[O])CC1OC(=O)c1ccccn1 + O[B]OCCO; 584.9
B-O: N#CC1CC(CO[B]OCCO)CC1OC(=O)c1ccccn1 + hydroxyl radical, [OH]; 615.8

N#CC1CCC(C#N)OC1

C-H: N#C[C]1CCC(C#N)CO1 + hydrogen atom, [H]; 374.0
C-H: N#C[C]1CCC(C#N)OC1 + hydrogen atom, [H]; 385.2
C-H: N#CC1[CH]OC(C#N)CC1 + hydrogen atom, [H]; 415.6
C-H: N#CC1[CH]CC(C#N)OC1 + hydrogen atom, [H]; 422.2
C-H: N#CC1C[CH]C(C#N)OC1 + hydrogen atom, [H]; 424.6
C-C: N#CC1CC[CH]OC1 + [C]#N; 477.5
C-C: [C]#N + N#CC1CC[CH]CO1; 498.4